Computed positions (Å) and forces (eV/Å, ±0.009), distorted molecules. Atoms in the order of the SMILES, hydrogens last

**O=C(/C=C/c1ccccc1)OCc1ccncc1**

Energy above the relaxed shape: 1.988 eV

atom x y z Fx Fy Fz
O1 0.722 -1.914 0.002 0.034 1.080 -0.326
C2 1.038 -0.751 0.124 0.843 1.570 1.979
C3 0.351 0.307 1.072 -3.229 -5.944 -1.691
C4 -0.924 -0.118 1.564 5.599 2.281 -1.148
C5 -1.600 0.789 2.417 -4.794 -1.385 1.732
C6 -1.226 2.021 2.953 1.966 -0.903 -1.047
C7 -1.976 2.747 3.800 -3.900 -0.844 -0.224
C8 -3.351 2.302 4.042 2.544 1.732 1.328
C9 -3.768 1.079 3.608 -0.300 -0.114 -0.489
C10 -2.929 0.322 2.804 1.219 -1.128 -1.030
O11 2.224 -0.201 -0.389 -2.178 -1.190 0.896
C12 2.875 -1.127 -1.320 1.140 1.708 3.202
C13 2.174 -1.011 -2.539 -0.506 -3.953 -4.275
C14 2.366 -0.029 -3.488 0.360 1.321 1.522
C15 1.769 -0.152 -4.717 -0.511 0.715 -1.703
N16 1.091 -1.195 -5.189 -0.197 -0.348 1.389
C17 0.967 -2.198 -4.289 -0.665 -1.768 -1.438
C18 1.570 -2.251 -3.054 -0.147 3.354 0.500
H19 0.831 1.199 1.195 0.851 2.179 0.343
H20 -1.192 -1.148 1.393 -0.446 0.107 -0.133
H21 -0.240 2.358 2.717 0.522 0.379 -0.130
H22 -1.686 3.722 4.065 0.414 0.863 0.677
H23 -3.924 2.900 4.753 -0.147 -0.198 -0.480
H24 -4.777 0.783 3.834 -0.097 -0.374 0.040
H25 -3.251 -0.709 2.435 0.411 1.616 0.521
H26 3.837 -0.607 -1.305 0.305 -0.848 -0.504
H27 2.882 -2.135 -0.892 0.189 0.347 -0.185
H28 2.932 0.890 -3.212 -0.567 -0.760 -0.390
H29 1.775 0.675 -5.416 0.440 0.120 0.037
H30 0.366 -3.090 -4.646 0.858 1.138 0.420
H31 1.409 -3.072 -2.412 -0.010 -0.755 0.605

**N#C[C@@H]1C[C@@H]1N**

Energy above the relaxed shape: 4.849 eV

atom x y z Fx Fy Fz
N1 0.600 0.839 -2.572 9.120 2.385 -14.127
C2 0.053 0.710 -1.681 -12.288 -3.980 16.827
C3 -0.904 0.301 -0.425 18.297 2.439 -0.050
C4 -0.167 0.919 0.937 -5.332 -3.473 -0.266
C5 -0.307 -0.641 0.615 6.023 10.184 -5.389
N6 0.868 -1.210 0.385 7.898 -0.895 -1.775
H7 -1.770 0.287 -0.430 -14.455 0.656 -1.117
H8 -0.912 1.283 1.703 1.248 -0.171 -1.041
H9 0.766 1.353 0.839 1.482 0.662 -0.277
H10 -0.985 -1.071 1.021 -7.673 -5.615 5.384
H11 1.748 -0.546 -0.010 -3.556 -1.797 1.787
H12 0.944 -1.934 -0.314 -0.765 -0.394 0.044